Enthalpies of isomers of C11H18FNO2S, calculated (gas phase, 298.15 K, from a machine-learned potential, ±3 kJ/mol):

isomer: relative enthalpy (kJ/mol)
- CC[C@H](S[C@]1(F)C[C@@H]2CCC[C@@H]2O1)C(N)=O: 0
- O/N=C/[C@H]1CCOC[C@@]2(F)CCCC[C@@H]2S1: 266